Bond strengths (computed, isolated molecules, 298.15 K, ±0.5 kcal/mol):

CC(=O)NCC(=O)CC(F)(F)F

| bond | radicals formed | bond dissociation enthalpy (kcal/mol) |
| --- | --- | --- |
| C-C | [CH2]NC(C)=O + O=[C]CC(F)(F)F | 78.4 |
| C-H | CC(=O)N[CH]C(=O)CC(F)(F)F + hydrogen atom, [H] | 79.6 |
| C-C | CC(=O)NC[C]=O + [CH2]C(F)(F)F | 84.9 |
| C-C | methyl radical, [CH3] + O=[C]NCC(=O)CC(F)(F)F | 89.4 |
| C-N | CC([NH])=O + [CH2]C(=O)CC(F)(F)F | 89.6 |
| C-C | [CH2]C(=O)CNC(C)=O + F[C](F)F | 90.6 |
| C-N | acetyl radical, C[C]=O + [NH]CC(=O)CC(F)(F)F | 97.0 |
| C-H | CC(=O)NCC(=O)[CH]C(F)(F)F + hydrogen atom, [H] | 98.0 |
| C-H | [CH2]C(=O)NCC(=O)CC(F)(F)F + hydrogen atom, [H] | 98.6 |
| N-H | CC(=O)[N]CC(=O)CC(F)(F)F + hydrogen atom, [H] | 108.7 |
| C-F | CC(=O)NCC(=O)C[C](F)F + fluorine atom, [F] | 126.3 |

COc1nc(C=O)c[nH]1

| bond | radicals formed | bond dissociation enthalpy (kcal/mol) |
| --- | --- | --- |
| C-O | methyl radical, [CH3] + [O]c1nc(C=O)c[nH]1 | 58.5 |
| N-H | COC1=NC(C=O)=C[N]1 + hydrogen atom, [H] | 89.0 |
| C-H | COc1nc([C]=O)c[nH]1 + hydrogen atom, [H] | 91.5 |
| C-H | [CH2]Oc1nc(C=O)c[nH]1 + hydrogen atom, [H] | 99.6 |
| C-C | COc1n[c]c[nH]1 + formyl radical, [CH]=O | 106.0 |
| C-O | methoxy radical, C[O] + O=Cc1c[nH][c]n1 | 110.7 |
| C-H | COc1nc(C=O)[c][nH]1 + hydrogen atom, [H] | 121.8 |